Enthalpies of isomers (computed, isolated molecules, 298.15 K):

**C8H13NO3 (±0.02 eV)**

isomer: relative enthalpy (eV)
C=C(C)[C@@H](CC(N)=O)OC(C)=O: 0.000
CC(=O)O[C@@H](CCO)CCC#N: 0.310

**C12H17ClN2O2 (±0.012 eV)**

ONc1cncc([C@@H](O)[C@H]2CCCC[C@H]2Cl)c1: 0.004
ONc1cncc([C@@H](O)[C@@H]2CCCC[C@H]2Cl)c1: 0.000
ONc1cncc([C@@H](O)[C@@H]2CCCC[C@@H]2Cl)c1: 0.010
ONc1cncc([C@@H](O)[C@H]2CCCC[C@@H]2Cl)c1: 0.026

**C7H9NO3 (±0.009 eV)**

C=CCC(=O)/C=C\C[N+](=O)[O-]: 0.000
C=CCC(=O)/C=C/C[N+](=O)[O-]: 0.014

**C11H13NO2 (±0.03 eV)**

CN(C)C(=O)C(=O)Cc1ccccc1: 0.769
CCC(=O)CCC(=O)c1ccncc1: 0.801
CC(=O)CCC(=O)c1ccc(N)cc1: 0.353
NC[C@@H]1C[C@H](c2ccccc2)OC1=O: 0.340
NC(=O)CCC(=O)Cc1ccccc1: 0.000
Cc1ccc(C(=O)CC(=O)CN)cc1: 0.736
C=C(C)N(Cc1ccccc1)C(=O)O: 0.496
C=CCN(C(=O)O)c1ccc(C)cc1: 0.577
O=C(O)N(c1ccccc1)C1CCC1: 0.762
C=C(C)N(C(=O)O)c1ccc(C)cc1: 0.431
NCC(=O)CC(=O)Cc1ccccc1: 0.852
NCC(=O)CCC(=O)c1ccccc1: 0.721

**C8H16O2Si (±0.009 eV)**

CO/C=C/C(=O)C[Si](C)(C)C: 0.000
CO/C=C\C(=O)C[Si](C)(C)C: 0.140

**C8H7N7 (±0.03 eV)**

Nc1cnnc(/C=N/c2cncnn2)c1: 0.000
Cc1cnnnc1C#CNc1cn[nH]n1: 2.048